Geometry (computed, isolated molecules, Å, at the energy minimum)

21
C5H11NO4
C 0.054 0.160 1.930
C -0.851 -1.636 -2.061
H 1.298 -0.475 -0.298
O -0.100 0.893 -0.956
H 0.078 -0.058 4.036
H -0.572 -1.709 -0.129
O 0.195 -0.798 -2.547
H -1.299 0.840 3.411
H 0.852 1.062 -2.780
N 0.855 0.931 1.143
H -1.001 -2.398 -2.821
H -0.935 0.913 -2.755
C 1.074 0.588 -0.225
H 1.917 1.169 -0.607
O -0.512 -2.297 -0.898
C -0.000 0.560 -2.317
C -0.226 0.693 3.310
H 1.036 1.874 1.435
H -1.754 -1.029 -1.943
O -0.396 -0.909 1.553
H 0.289 1.627 3.518
SMILES: CC(=O)NCOCOCO

16
C3H6N2O4S
O -0.412 -2.905 -0.276
H -1.958 -2.180 -2.546
C -1.470 -1.335 -2.066
C -0.394 0.042 1.348
C 1.488 1.575 0.776
H -0.471 -1.206 -2.477
O -1.082 -0.382 2.242
O 2.246 2.463 1.437
O 1.628 1.318 -0.398
S -1.329 -1.765 -0.329
H 2.880 2.806 0.798
H 0.587 1.317 2.588
H 0.267 -0.013 -0.579
H -2.067 -0.433 -2.174
N -0.478 -0.335 0.034
N 0.565 1.033 1.623
SMILES: C[S@@](=O)NC(=O)NC(=O)O

25
C8H15NO
N -1.554 -0.582 -1.350
C 1.302 0.509 0.685
H 0.904 1.179 4.022
H -2.917 -1.827 -2.653
H -0.383 -0.705 -3.082
H -3.197 0.446 -3.202
H 2.066 1.888 2.900
C 2.052 -0.865 2.600
C 1.026 0.159 2.115
H 1.876 -1.116 3.646
H 3.062 -0.461 2.517
O -2.872 -1.564 -3.579
H 0.338 2.150 2.657
H 2.257 1.002 0.523
H 2.005 -1.780 2.012
C -0.767 -0.381 -0.363
H -0.860 0.950 -2.653
H -2.172 0.042 -4.589
C 0.531 0.288 -0.392
C 1.083 1.421 2.974
H 0.900 0.612 -1.356
H 0.032 -0.276 2.209
H -1.106 -0.766 0.594
C -1.192 -0.092 -2.675
C -2.414 -0.229 -3.562
SMILES: CC(C)/C=C\C=N/CCO